Computed positions (Å), a molecule relaxed and distorted. Atoms in the order of the SMILES, hydrogens last

C=C(C)COC(=O)OCC:

Relaxed:
22
positions
C -2.541 -2.773 0.192
C -1.892 -1.853 -0.523
C -2.547 -1.020 -1.581
C -0.428 -1.635 -0.316
O -0.239 -0.245 0.018
C 1.037 0.101 0.183
O 1.986 -0.628 0.064
O 1.077 1.392 0.504
C 2.403 1.899 0.738
C 2.259 3.354 1.099
H -2.037 -3.349 0.955
H -3.591 -2.973 0.025
H -3.603 -1.264 -1.675
H -2.452 0.039 -1.345
H -2.066 -1.180 -2.547
H 0.138 -1.850 -1.223
H -0.038 -2.253 0.490
H 2.996 1.757 -0.164
H 2.861 1.322 1.539
H 1.651 3.470 1.993
H 3.241 3.784 1.289
H 1.789 3.907 0.287

1.139 eV higher:
22
positions
C -2.566 -2.837 0.149
C -1.961 -1.875 -0.568
C -2.595 -1.002 -1.528
C -0.474 -1.660 -0.294
O -0.241 -0.264 0.026
C 0.961 0.055 0.197
O 1.967 -0.663 -0.040
O 1.030 1.408 0.525
C 2.410 1.947 0.752
C 2.254 3.419 1.096
H -2.046 -3.352 0.973
H -3.600 -2.995 0.049
H -3.577 -1.251 -1.640
H -2.495 0.033 -1.353
H -2.117 -1.211 -2.564
H 0.184 -1.864 -1.251
H -0.080 -2.282 0.517
H 2.942 1.741 -0.215
H 2.827 1.308 1.515
H 1.650 3.475 2.037
H 3.155 3.779 1.325
H 1.771 3.939 0.345